Enthalpies of isomers of C8H12O2, computed (gas phase, 298.15 K, from a machine-learned potential, ±0.8 kJ/mol)

{"isomer": "C=COC/C=C\\CC(C)=O", "enthalpy_above_the_lowest_of_these_kj_per_mol": 5.4}
{"isomer": "C=COC/C=C/CC(C)=O", "enthalpy_above_the_lowest_of_these_kj_per_mol": 0.0}